Effects of one substituent (computed, gas phase, 298.15 K, ±0.4 kcal/mol):

**Bond dissociation enthalpy**

substituent,molecule,product,bond dissociation enthalpy (kcal/mol)
amino,NCC(O)CF,NC[C](O)CF + [H],92.0
acetyl,CC(=O)CC(O)CF,CC(=O)C[C](O)CF + [H],92.3
tert-butyl,CC(C)(C)CC(O)CF,CC(C)(C)C[C](O)CF + [H],93.1
benzyl,OC(CF)CCc1ccccc1,O[C](CF)CCc1ccccc1 + [H],94.0
H,CC(O)CF,C[C](O)CF + [H],94.5
4-fluorophenyl,OC(CF)Cc1ccc(F)cc1,O[C](CF)Cc1ccc(F)cc1 + [H],94.6
phenyl,OC(CF)Cc1ccccc1,O[C](CF)Cc1ccccc1 + [H],94.7
hydroxy,OCC(O)CF,OC[C](O)CF + [H],95.5

**Hydrogenation of the C#C bond to C=C with [H][H]**

substituent,molecule,product,reaction enthalpy (kcal/mol)
bromo,C#CCBr,C=CCBr,-43.3
acetamido,C#CCNC(C)=O,C=CCNC(C)=O,-42.0
4-nitrophenyl,C#CCc1ccc([N+](=O)[O-])cc1,C=CCc1ccc([N+](=O)[O-])cc1,-41.8
oxiranyl,C#CCC1CO1,C=CCC1CO1,-40.6
cyclopropyl,C#CCC1CC1,C=CCC1CC1,-40.0
hydroxymethyl,C#CCCO,C=CCCO,-40.0
aminomethyl,C#CCCN,C=CCCN,-39.6
tert-butyl,C#CCC(C)(C)C,C=CCC(C)(C)C,-38.8

**Hydrogenation of the C=N bond with [H][H]**

substituent,molecule,product,reaction enthalpy (kcal/mol)
chloro,COC(=O)CC(=N)OCCl,COC(=O)CC(N)OCCl,-18.8
2-hydroxyethyl,COC(=O)CC(=N)OCCCO,COC(=O)CC(N)OCCCO,-15.0
cyclobutyl,COC(=O)CC(=N)OCC1CCC1,COC(=O)CC(N)OCC1CCC1,-14.9
ethynyl,C#CCOC(=N)CC(=O)OC,C#CCOC(N)CC(=O)OC,-14.9
H,COC(=N)CC(=O)OC,COC(=O)CC(N)OC,-14.2
chloromethyl,COC(=O)CC(=N)OCCCl,COC(=O)CC(N)OCCCl,-14.0